## Conformers (calculated, gas phase, atoms numbered as in the SMILES, hydrogens last, from a machine-learned potential, ±0.1 kcal/mol)

### c1ccc(CCCc2nccc(SC3CCCCC3)n2)cc1

| conformer | shape | relative energy (kcal/mol) |
| --- | --- | --- |
| 1 | C3-C4-C5-C6 -76°; C4-C5-C6-C7 -73°; C5-C6-C7-C8 68°; C6-C7-C8-N9 -136°; C11-C12-S13-C14 176°; S13 on C14 axial | 0.00 |
| 2 | C3-C4-C5-C6 -108°; C4-C5-C6-C7 64°; C5-C6-C7-C8 -173°; C6-C7-C8-N9 -119°; C11-C12-S13-C14 179°; S13 on C14 equatorial | 0.55 |
| 3 | C3-C4-C5-C6 -94°; C4-C5-C6-C7 68°; C5-C6-C7-C8 66°; C6-C7-C8-N9 -115°; C11-C12-S13-C14 -178°; S13 on C14 equatorial | 0.66 |
| 4 | C3-C4-C5-C6 -89°; C4-C5-C6-C7 -180°; C5-C6-C7-C8 -179°; C6-C7-C8-N9 175°; C11-C12-S13-C14 -179°; S13 on C14 equatorial | 0.87 |
| 5 | C3-C4-C5-C6 -27°; C4-C5-C6-C7 -174°; C5-C6-C7-C8 -178°; C6-C7-C8-N9 -92°; C11-C12-S13-C14 -176°; S13 on C14 equatorial | 2.67 |

### c1ccc(CCCc2nccc3c2CCCC3)cc1

| conformer | shape | relative energy (kcal/mol) |
| --- | --- | --- |
| 1 | C3-C4-C5-C6 -115°; C4-C5-C6-C7 47°; C5-C6-C7-C8 55°; C6-C7-C8-N9 39° | 0.00 |
| 2 | C3-C4-C5-C6 62°; C4-C5-C6-C7 82°; C5-C6-C7-C8 -50°; C6-C7-C8-N9 109° | 0.20 |
| 3 | C3-C4-C5-C6 -134°; C4-C5-C6-C7 64°; C5-C6-C7-C8 -76°; C6-C7-C8-N9 -64° | 0.28 |
| 4 | C3-C4-C5-C6 -104°; C4-C5-C6-C7 65°; C5-C6-C7-C8 -173°; C6-C7-C8-N9 -91° | 0.52 |
| 5 | C3-C4-C5-C6 -82°; C4-C5-C6-C7 -69°; C5-C6-C7-C8 -69°; C6-C7-C8-N9 96° | 1.17 |

### c1ccc(CCCc2ncn[nH]2)nc1

| conformer | shape | relative energy (kcal/mol) |
| --- | --- | --- |
| 1 | C3-C4-C5-C6 -86°; C4-C5-C6-C7 -59°; C5-C6-C7-C8 -61°; C6-C7-C8-N9 -98°; hydrogen bond N12-H···N13 2.04 Å | 0.00 |
| 2 | C3-C4-C5-C6 -121°; C4-C5-C6-C7 -137°; C5-C6-C7-C8 68°; C6-C7-C8-N9 -178°; hydrogen bond N12-H···N13 1.97 Å | 1.91 |
| 3 | C3-C4-C5-C6 106°; C4-C5-C6-C7 -64°; C5-C6-C7-C8 -65°; C6-C7-C8-N9 80° | 4.08 |

### c1ccc(CCCc2ncncn2)cc1

| conformer | shape | relative energy (kcal/mol) |
| --- | --- | --- |
| 1 | C3-C4-C5-C6 -100°; C4-C5-C6-C7 69°; C5-C6-C7-C8 -73°; C6-C7-C8-N9 -41° | 0.00 |
| 2 | C3-C4-C5-C6 -92°; C4-C5-C6-C7 67°; C5-C6-C7-C8 67°; C6-C7-C8-N9 68° | 0.19 |
| 3 | C3-C4-C5-C6 -107°; C4-C5-C6-C7 61°; C5-C6-C7-C8 177°; C6-C7-C8-N9 88° | 0.71 |
| 4 | C3-C4-C5-C6 -93°; C4-C5-C6-C7 179°; C5-C6-C7-C8 180°; C6-C7-C8-N9 -94° | 0.79 |

### c1ccc(CCCc2ncnnc2Cc2cnco2)cc1

| conformer | shape | relative energy (kcal/mol) |
| --- | --- | --- |
| 1 | C3-C4-C5-C6 -107°; C4-C5-C6-C7 64°; C5-C6-C7-C8 -176°; C6-C7-C8-N9 -92°; N12-C13-C14-C15 -109° | 0.00 |
| 2 | C3-C4-C5-C6 77°; C4-C5-C6-C7 65°; C5-C6-C7-C8 -169°; C6-C7-C8-N9 -93°; N12-C13-C14-C15 -104° | 0.71 |
| 3 | C3-C4-C5-C6 127°; C4-C5-C6-C7 -46°; C5-C6-C7-C8 -53°; C6-C7-C8-N9 -50°; N12-C13-C14-C15 -115° | 0.73 |
| 4 | C3-C4-C5-C6 -104°; C4-C5-C6-C7 56°; C5-C6-C7-C8 67°; C6-C7-C8-N9 12°; N12-C13-C14-C15 -97° | 0.93 |
| 5 | C3-C4-C5-C6 103°; C4-C5-C6-C7 -57°; C5-C6-C7-C8 -175°; C6-C7-C8-N9 19°; N12-C13-C14-C15 125° | 1.86 |

### c1ccc(CCCc2ncon2)cc1

| conformer | shape | relative energy (kcal/mol) |
| --- | --- | --- |
| 1 | C3-C4-C5-C6 99°; C4-C5-C6-C7 -64°; C5-C6-C7-C8 -66°; C6-C7-C8-N9 -63° | 0.00 |
| 2 | C3-C4-C5-C6 -70°; C4-C5-C6-C7 -77°; C5-C6-C7-C8 63°; C6-C7-C8-N9 54° | 0.41 |
| 3 | C3-C4-C5-C6 -79°; C4-C5-C6-C7 -65°; C5-C6-C7-C8 -68°; C6-C7-C8-N9 78° | 0.69 |
| 4 | C3-C4-C5-C6 -87°; C4-C5-C6-C7 -180°; C5-C6-C7-C8 -63°; C6-C7-C8-N9 -57° | 0.81 |
| 5 | C3-C4-C5-C6 -71°; C4-C5-C6-C7 -62°; C5-C6-C7-C8 -176°; C6-C7-C8-N9 64° | 0.99 |